# Calculated reaction thermochemistry (gas phase, 298.15 K, ±4 kJ/mol)

reaction: ΔH (kJ/mol); Gibbs energy of reaction (kJ/mol)
CC(=O)c1cccc(C(=O)NCCl)c1 + water, O ⇌ CC(O)(O)c1cccc(C(=O)NCCl)c1: -15; 35
CC(=O)c1cccc(C(=O)NCCl)c1 + hydroxylamine, NO ⇌ CC(=NO)c1cccc(C(=O)NCCl)c1 + water, O: -43; -36
CC(=O)c1cccc(C(=O)NCCl)c1 + methylamine, CN ⇌ CN=C(C)c1cccc(C(=O)NCCl)c1 + water, O: -2; 3
CC(=O)c1cccc(C(=O)NCCl)c1 + methane, C ⇌ ethane, CC + O=Cc1cccc(C(=O)NCCl)c1: 38; 34
CC(=O)c1cccc(C(=O)NCCl)c1 + water, O ⇌ CC(=O)c1cccc(C(=O)NCO)c1 + hydrogen chloride, Cl: 2; 5
CC(=O)c1cccc(C(=O)NCCl)c1 + chlorine, ClCl ⇌ CC(=O)c1cc(C(=O)NCCl)ccc1Cl + hydrogen chloride, Cl: -106; -102
CC(=O)c1cccc(C(=O)NCCl)c1 + chlorine, ClCl ⇌ CC(=O)c1cccc(C(=O)NC(Cl)Cl)c1 + hydrogen chloride, Cl: -108; -105
CC(=O)c1cccc(C(=O)NCCl)c1 + chlorine, ClCl ⇌ O=C(CCl)c1cccc(C(=O)NCCl)c1 + hydrogen chloride, Cl: -100; -96